Computed bond dissociation enthalpies (gas phase, 298.15 K, ±0.02 eV)

CC(=C[N+](=O)[O-])S(C)=O:

bond: radicals formed, bond dissociation enthalpy (eV)
C-S: CC(=C[N+](=O)[O-])[S]=O + methyl radical ([CH3]), 2.190
C-S: C[C]=C[N+](=O)[O-] + C[S]=O, 2.604
C-N: [CH]=C(C)S(C)=O + O=[N+][O-], 2.968
C-H: [CH2]C(=C[N+](=O)[O-])S(C)=O + hydrogen atom ([H]), 3.788
C-H: [CH2]S(=O)C(C)=C[N+](=O)[O-] + hydrogen atom ([H]), 4.421
C-C: methyl radical ([CH3]) + CS(=O)[C]=C[N+](=O)[O-], 4.502
C-H: CC(=[C][N+](=O)[O-])S(C)=O + hydrogen atom ([H]), 4.929

CC(=O)C(C)=CBr:

C-Br: [CH]=C(C)C(C)=O + bromine atom ([Br]), 3.478
C-C: methyl radical ([CH3]) + CC([C]=O)=CBr, 3.660
C-H: [CH2]C(=CBr)C(C)=O + hydrogen atom ([H]), 3.829
C-C: acetyl radical (C[C]=O) + C[C]=CBr, 3.953
C-H: [CH2]C(=O)C(C)=CBr + hydrogen atom ([H]), 4.209
C-C: CC(=O)[C]=CBr + methyl radical ([CH3]), 4.401
C-H: CC(=O)C(C)=[C]Br + hydrogen atom ([H]), 4.660

CC(=O)C=C(C)C1CC1:

C-C: methyl radical ([CH3]) + CC(=C[C]=O)C1CC1, 3.649
C-H: [CH2]C(=CC(C)=O)C1CC1 + hydrogen atom ([H]), 3.763
C-H: CC(=O)C=C(C)[C]1CC1 + hydrogen atom ([H]), 4.008
C-H: [CH2]C(=O)C=C(C)C1CC1 + hydrogen atom ([H]), 4.161
C-C: CC(=O)C=[C]C1CC1 + methyl radical ([CH3]), 4.180
C-C: acetyl radical (C[C]=O) + [CH]=C(C)C1CC1, 4.184
C-C: C[C]=CC(C)=O + [CH]1CC1, 4.609
C-H: CC(=O)C=C(C)C1[CH]C1 + hydrogen atom ([H]), 4.700
C-H: CC(=O)[C]=C(C)C1CC1 + hydrogen atom ([H]), 4.730